# Conformers (computed, gas phase, atoms numbered as in the SMILES, hydrogens last, machine-learned potential, ±0.4 kJ/mol)

## O=C(/C=C/Oc1ccccc1)CS

conformer  shape                                                                                           energy above the lowest (kJ/mol)
1          O1-C2-C3-C4 -1°; C3-C4-O5-C6 167°; C4-O5-C6-C7 146°; O1-C2-C12-S13 -109°; C2-C12-S13-H23 59°    0.0
2          O1-C2-C3-C4 -2°; C3-C4-O5-C6 -164°; C4-O5-C6-C7 -148°; O1-C2-C12-S13 -106°; C2-C12-S13-H23 60°  0.1
3          O1-C2-C3-C4 -2°; C3-C4-O5-C6 -164°; C4-O5-C6-C7 39°; O1-C2-C12-S13 -107°; C2-C12-S13-H23 60°    0.3
4          O1-C2-C3-C4 175°; C3-C4-O5-C6 -167°; C4-O5-C6-C7 38°; O1-C2-C12-S13 -99°; C2-C12-S13-H23 57°    4.7
5          O1-C2-C3-C4 -3°; C3-C4-O5-C6 165°; C4-O5-C6-C7 -36°; O1-C2-C12-S13 104°; C2-C12-S13-H23 69°     4.9

## O=C(/C=C\Oc1ccccc1)CS

conformer  shape                                                                                           energy above the lowest (kJ/mol)
1          O1-C2-C3-C4 -178°; C3-C4-O5-C6 -154°; C4-O5-C6-C7 36°; O1-C2-C12-S13 -108°; C2-C12-S13-H23 68°  0.0
2          O1-C2-C3-C4 180°; C3-C4-O5-C6 -169°; C4-O5-C6-C7 40°; O1-C2-C12-S13 101°; C2-C12-S13-H23 -67°   1.1
3          O1-C2-C3-C4 179°; C3-C4-O5-C6 164°; C4-O5-C6-C7 -38°; O1-C2-C12-S13 3°; C2-C12-S13-H23 -4°      3.0
4          O1-C2-C3-C4 172°; C3-C4-O5-C6 -161°; C4-O5-C6-C7 -148°; O1-C2-C12-S13 102°; C2-C12-S13-H23 77°  3.5

## O=C(/C=C/S)CCc1ccccc1

conformer  shape                                                                                    energy above the lowest (kJ/mol)
1          O1-C2-C3-C4 0°; C3-C4-S5-H16 0°; O1-C2-C6-C7 0°; C2-C6-C7-C8 180°; C6-C7-C8-C9 89°       0.0
2          O1-C2-C3-C4 2°; C3-C4-S5-H16 2°; O1-C2-C6-C7 85°; C2-C6-C7-C8 62°; C6-C7-C8-C9 80°       0.2
3          O1-C2-C3-C4 -1°; C3-C4-S5-H16 179°; O1-C2-C6-C7 17°; C2-C6-C7-C8 75°; C6-C7-C8-C9 -94°   0.4
4          O1-C2-C3-C4 0°; C3-C4-S5-H16 -180°; O1-C2-C6-C7 0°; C2-C6-C7-C8 -180°; C6-C7-C8-C9 89°   0.6
5          O1-C2-C3-C4 -179°; C3-C4-S5-H16 0°; O1-C2-C6-C7 1°; C2-C6-C7-C8 -179°; C6-C7-C8-C9 -85°  1.0

## O=C(/C=C/S)Cc1ccco1

conformer  shape                                                                      energy above the lowest (kJ/mol)
1          O1-C2-C3-C4 -1°; C3-C4-S5-H14 0°; O1-C2-C6-C7 143°; C2-C6-C7-C8 117°       0.0
2          O1-C2-C3-C4 -1°; C3-C4-S5-H14 -1°; O1-C2-C6-C7 -123°; C2-C6-C7-C8 87°      0.0
3          O1-C2-C3-C4 -2°; C3-C4-S5-H14 178°; O1-C2-C6-C7 138°; C2-C6-C7-C8 119°     1.0
4          O1-C2-C3-C4 -180°; C3-C4-S5-H14 -179°; O1-C2-C6-C7 106°; C2-C6-C7-C8 -68°  2.9

## O=C(/C=C\[N+](=O)[O-])CCc1ccccc1

conformer  shape                                                                                     energy above the lowest (kJ/mol)
1          O1-C2-C3-C4 108°; C3-C4-N5-O6 0°; O1-C2-C8-C9 75°; C2-C8-C9-C10 56°; C8-C9-C10-C11 -102°  0.0
2          O1-C2-C3-C4 -105°; C3-C4-N5-O6 2°; O1-C2-C8-C9 26°; C2-C8-C9-C10 180°; C8-C9-C10-C11 94°  2.6

## O=C(/C=C/[N+](=O)[O-])CF

conformer  shape                                                 energy above the lowest (kJ/mol)
1          O1-C2-C3-C4 1°; C3-C4-N5-O6 0°; O1-C2-C8-F9 179°      0.0
2          O1-C2-C3-C4 -169°; C3-C4-N5-O6 4°; O1-C2-C8-F9 -158°  4.0
3          O1-C2-C3-C4 0°; C3-C4-N5-O6 180°; O1-C2-C8-F9 0°      6.3
4          O1-C2-C3-C4 180°; C3-C4-N5-O6 180°; O1-C2-C8-F9 0°    10.3